# Electron affinities of radicals (calculated, gas phase, 298.15 K, machine-learned potential, ±0.5 kcal/mol)

radical                              anion                                 electron affinity (kcal/mol)
N#C[CH]C=CO                          N#C[CH-]C=CO                          35.6
CC(=O)NCOC(=O)[C](N)S                CC(=O)NCOC(=O)[C-](N)S                40.2
COC(=O)[CH]OC(=O)c1cccc(C(C)C)c1     COC(=O)[CH-]OC(=O)c1cccc(C(C)C)c1     43.2
[CH2]C(=O)Nc1ccc(C(C)C)cn1           [CH2-]C(=O)Nc1ccc(C(C)C)cn1           45.9
[CH2]C(=O)NCOC(=O)C(N)S              [CH2-]C(=O)NCOC(=O)C(N)S              49.4
N#CCC=C[O]                           N#CCC=C[O-]                           55.9
CC(=O)[N]c1ccc(C(C)C)cn1             CC(=O)[N-]c1ccc(C(C)C)cn1             63.1
CC(=O)NCOC(=O)C(N)[S]                CC(=O)NCOC(=O)C(N)[S-]                67.1
NCC[N]C(=O)OCO                       NCC[N-]C(=O)OCO                       72.4
CC(=O)[N]COC(=O)C(N)S                CC(=O)[N-]COC(=O)C(N)S                74.0
O=C([N]c1cccc2c1SCCCC2)c1cnnc(Cl)n1  O=C([N-]c1cccc2c1SCCCC2)c1cnnc(Cl)n1  79.7